## Computed vibrations of C#C[C@H]1CC[C@@H]2[C@H](OC)CCN[C@H]2C1, C12H19NO (isolated molecules, harmonic)

Frequencies (harmonic, cm-1): 38, 45, 74, 119, 139, 186, 206, 232, 274, 291, 308, 340, 363, 392, 418, 437, 505, 525, 565, 596, 640, 642, 684, 695, 757, 788, 830, 854, 891, 915, 922, 949, 962, 1009, 1032, 1048, 1059, 1087, 1116, 1129, 1136, 1148, 1156, 1171, 1184, 1200, 1211, 1213, 1243, 1256, 1280, 1305, 1308, 1327, 1344, 1355, 1361, 1378, 1380, 1383, 1385, 1392, 1405, 1435, 1473, 1484, 1490, 1495, 1496, 1505, 1507, 1509, 1520, 2165, 2954, 2971, 2972, 2996, 3036, 3036, 3041, 3047, 3053, 3056, 3056, 3083, 3091, 3096, 3096, 3106, 3130, 3463, 3511
Zero-point energy: 185.1 kcal/mol
Entropy at 298.15 K (vibrations below 60 cm^-1 counted as 60): 477.9 J/(mol K)
Rotational constants (GHz): 1.186, 0.493, 0.426